## Calculated enthalpies of isomers (isolated molecules, 298.15 K, ±0.2 kcal/mol)

### C10H13NO5

isomer: relative enthalpy (kcal/mol)
- C=C[C@@]1(C=O)CO[C@@H](C(=O)O)N[C@H]1C(C)=O: 0.0
- C=C[C@@]1(C=O)CO[C@@H](C(=O)O)N[C@@H]1C(C)=O: 0.7
- C=C[C@@]1(C=O)CO[C@H](C(=O)O)N[C@@H]1C(C)=O: 0.9
- C=C[C@@]1(C=O)CO[C@H](C(=O)O)N[C@H]1C(C)=O: 4.1

### C4H9N

- C/C=N/CC: 0.0
- C/C=N\CC: 3.9

### C8H11NO4

- CC(C)[C@@H]1C(=O)NC(=O)[C@H]1C(=O)O: 0.0
- CC(C)[C@@H]1C(=O)NC(=O)[C@@H]1C(=O)O: 2.4

### C3H5BF3NO2

- OB(O)[C@@H]1N[C@H]1C(F)(F)F: 0.0
- OB(O)[C@@H]1N[C@@H]1C(F)(F)F: 1.5

### C6H11FO2S

- CS(=O)(=O)[C@@H]1CCC[C@H]1F: 0.0
- CS(=O)(=O)[C@@H]1CCC[C@@H]1F: 2.0

### C11H21NOS

- C[C@@H]1CN(C)CC[C@@H]2C[C@H](O)SC[C@H]21: 0.0
- C[C@@H]1CN(C)CC[C@@H]2C[C@H](O)SC[C@@H]21: 0.5
- C[C@@H]1CN(C)CC[C@H]2C[C@@H](O)SC[C@H]21: 1.6
- C[C@@H]1CN(C)CC[C@@H]2C[C@@H](O)SC[C@@H]21: 2.0